Conformers, computed (gas phase, atoms numbered as in the SMILES, hydrogens last, ±0.1 kcal/mol)

**CC(C)(CNN)N1CC[C@H]2CN[C@H](N)C[C@H]21**

conformer	shape	relative energy (kcal/mol)
1	C1-C2-C4-N5 -176°; C2-C4-N5-N6 -168°; C4-N5-N6-H26 87°; C1-C2-N7-C8 73°; N12-C13-N14-H37 -174°; C9 on C10 axial; N14 on C13 axial; N7 on C16 equatorial	0.00
2	C1-C2-C4-N5 178°; C2-C4-N5-N6 170°; C4-N5-N6-H26 158°; C1-C2-N7-C8 65°; N12-C13-N14-H37 47°; C9 on C10 axial; N14 on C13 axial; N7 on C16 equatorial	1.24
3	C1-C2-C4-N5 -59°; C2-C4-N5-N6 89°; C4-N5-N6-H26 149°; C1-C2-N7-C8 -49°; N12-C13-N14-H37 47°; C9 on C10 axial; N14 on C13 axial; N7 on C16 equatorial	2.01
4	C1-C2-C4-N5 -176°; C2-C4-N5-N6 -159°; C4-N5-N6-H26 -168°; C1-C2-N7-C8 73°; N12-C13-N14-H37 57°; C9 on C10 axial; N14 on C13 axial; N7 on C16 equatorial	2.05
5	C1-C2-C4-N5 65°; C2-C4-N5-N6 -178°; C4-N5-N6-H26 -32°; C1-C2-N7-C8 68°; N12-C13-N14-H37 -81°; C9 on C10 axial; N14 on C13 axial; N7 on C16 equatorial	2.14

**CC(C)(CNN)N1CC[C@H]2CN[C@H](N)C[C@@H]21**

conformer	shape	relative energy (kcal/mol)
1	C1-C2-C4-N5 65°; C2-C4-N5-N6 167°; C4-N5-N6-H26 86°; C1-C2-N7-C8 42°; N12-C13-N14-H37 -70°; C9 on C10 equatorial; N14 on C13 equatorial; N7 on C16 equatorial	0.00
2	C1-C2-C4-N5 -173°; C2-C4-N5-N6 -94°; C4-N5-N6-H26 28°; C1-C2-N7-C8 -80°; N12-C13-N14-H37 46°; C9 on C10 equatorial; N14 on C13 equatorial; N7 on C16 equatorial	2.27
3	C1-C2-C4-N5 -64°; C2-C4-N5-N6 91°; C4-N5-N6-H26 -28°; C1-C2-N7-C8 -176°; N12-C13-N14-H37 -66°; C9 on C10 equatorial; N14 on C13 equatorial; N7 on C16 equatorial	2.32
4	C1-C2-C4-N5 177°; C2-C4-N5-N6 88°; C4-N5-N6-H26 -95°; C1-C2-N7-C8 -56°; N12-C13-N14-H37 62°; C9 on C10 equatorial; N14 on C13 equatorial; N7 on C16 equatorial	2.40
5	C1-C2-C4-N5 -51°; C2-C4-N5-N6 -177°; C4-N5-N6-H26 85°; C1-C2-N7-C8 -54°; N12-C13-N14-H37 62°; C9 on C10 equatorial; N14 on C13 equatorial; N7 on C16 equatorial	2.60

**CC(C)(CNN)N1CC[C@H]2CN[C@@H](N)C[C@H]21**

conformer	shape	relative energy (kcal/mol)
1	C1-C2-C4-N5 -56°; C2-C4-N5-N6 180°; C4-N5-N6-H26 85°; C1-C2-N7-C8 71°; N12-C13-N14-H37 54°; C9 on C10 axial; N14 on C13 equatorial; N7 on C16 equatorial	0.00
2	C1-C2-C4-N5 -177°; C2-C4-N5-N6 -94°; C4-N5-N6-H26 -88°; C1-C2-N7-C8 66°; N12-C13-N14-H37 67°; C9 on C10 axial; N14 on C13 equatorial; N7 on C16 equatorial	0.03
3	C1-C2-C4-N5 60°; C2-C4-N5-N6 179°; C4-N5-N6-H26 -84°; C1-C2-N7-C8 -51°; N12-C13-N14-H37 68°; C9 on C10 axial; N14 on C13 equatorial; N7 on C16 equatorial	0.04
4	C1-C2-C4-N5 57°; C2-C4-N5-N6 -179°; C4-N5-N6-H26 -84°; C1-C2-N7-C8 -169°; N12-C13-N14-H37 -63°; C9 on C10 axial; N14 on C13 equatorial; N7 on C16 equatorial	0.25
5	C1-C2-C4-N5 59°; C2-C4-N5-N6 180°; C4-N5-N6-H26 -85°; C1-C2-N7-C8 66°; N12-C13-N14-H37 -64°; C9 on C10 axial; N14 on C13 equatorial; N7 on C16 equatorial	0.42